**Geometry and vibrations (computed, gas phase, Å, at the energy minimum)**

CN[C@@]12CCC[C@@](NO)(S(N)(=O)=O)[C@@H]1O[C@@H](/C=N/O)C2, C10H20N4O5S

Frequencies (harmonic, cm-1): 35, 59, 68, 90, 111, 132, 144, 156, 179, 189, 201, 213, 244, 250, 258, 277, 284, 308, 313, 335, 350, 358, 397, 404, 411, 446, 469, 483, 488, 521, 541, 607, 626, 640, 644, 676, 710, 735, 752, 791, 809, 827, 858, 872, 894, 915, 922, 926, 962, 987, 994, 1012, 1042, 1042, 1065, 1071, 1083, 1108, 1114, 1120, 1140, 1158, 1166, 1181, 1185, 1198, 1231, 1249, 1276, 1278, 1289, 1312, 1327, 1340, 1354, 1366, 1374, 1381, 1388, 1391, 1433, 1445, 1445, 1460, 1483, 1490, 1491, 1497, 1505, 1509, 1512, 1532, 1610, 1698, 2977, 3023, 3052, 3060, 3063, 3073, 3087, 3087, 3098, 3113, 3118, 3120, 3131, 3141, 3468, 3502, 3513, 3618, 3637, 3834
Zero-point energy: 208.6 kcal/mol
Entropy at 298.15 K (vibrations below 60 cm^-1 counted as 60): 590.6 J/(mol K)
Rotational constants (GHz): 0.402, 0.319, 0.231

40
CN[C@@]12CCC[C@@](NO)(S(N)(=O)=O)[C@@H]1O[C@@H](/C=N/O)C2
H 0.6884 -2.7103 -3.1081
H 0.3834 -3.4586 -1.5497
H 0.3159 3.0067 0.1135
N -0.9662 2.4921 -1.8960
C -1.8881 1.6149 -1.8906
H -3.1410 1.0531 -0.2763
C -0.5124 -1.0002 -0.4602
H -2.1733 -0.9963 -1.9070
N 0.3765 -1.3637 -1.5599
H -0.1546 3.7377 -3.0210
C -0.0458 0.3734 0.0765
H 1.4730 0.8132 3.6807
H -2.6806 -1.2454 -0.2359
N 0.8601 3.1127 0.9656
O -0.8906 3.1317 -3.1359
O 2.7519 1.7806 0.1303
H -2.4978 1.4441 -2.7755
S 1.8747 1.8658 1.2519
H 1.5421 -2.9278 0.6679
O -1.2211 1.1190 0.3704
C 0.9803 -2.1776 1.2246
H -1.1112 -1.7135 1.4401
C -2.1473 0.8034 -0.6497
H 0.9012 -2.5254 2.2535
C -0.4357 -2.0398 0.6514
H -0.9623 -2.7787 -2.4731
H 2.5175 -0.8492 1.9911
C 0.8567 0.3360 1.3077
H 2.3123 -0.7765 0.2420
H 0.5156 0.8610 -0.7280
H -0.8035 -3.0019 0.2913
N 0.0511 0.2628 2.5062
O 0.8219 0.0928 3.6825
C 1.7839 -0.8686 1.1881
H 0.2830 3.3349 1.7636
H 0.3713 -0.6247 -2.2521
C -1.9827 -0.7064 -0.8741
C 0.0917 -2.6376 -2.2018
O 2.3851 2.0750 2.5803
H -0.5231 1.0911 2.6157

CN[C@@]12CCC[C@@](NO)(S(N)(=O)=O)[C@@H]1O[C@@H](/C=N\O)C2, C10H20N4O5S

Frequencies (harmonic, cm-1): 40, 51, 70, 91, 97, 121, 139, 140, 174, 181, 192, 211, 233, 246, 259, 267, 290, 301, 326, 335, 339, 381, 388, 405, 420, 435, 466, 483, 517, 528, 547, 564, 578, 627, 637, 671, 686, 728, 752, 783, 813, 828, 849, 870, 893, 902, 925, 931, 944, 953, 978, 988, 1032, 1056, 1069, 1083, 1098, 1103, 1107, 1121, 1143, 1153, 1178, 1186, 1190, 1211, 1226, 1237, 1262, 1276, 1295, 1307, 1322, 1340, 1353, 1362, 1367, 1373, 1385, 1388, 1397, 1398, 1459, 1460, 1480, 1486, 1495, 1500, 1510, 1511, 1515, 1531, 1572, 1708, 2997, 3025, 3058, 3060, 3075, 3078, 3087, 3092, 3099, 3106, 3127, 3134, 3160, 3211, 3480, 3508, 3525, 3628, 3644, 3849
Zero-point energy: 208.4 kcal/mol
Entropy at 298.15 K (vibrations below 60 cm^-1 counted as 60): 595.9 J/(mol K)
Rotational constants (GHz): 0.536, 0.238, 0.207

40
CN[C@@]12CCC[C@@](NO)(S(N)(=O)=O)[C@@H]1O[C@@H](/C=N\O)C2
C 0.4444 -0.6304 -1.5773
H 2.0788 -2.0454 -1.7244
C -1.7927 0.8259 0.6309
N 0.2090 0.6758 -2.1621
H -0.0235 1.1052 3.5529
O -2.8843 2.5028 2.3410
H -2.4507 -1.4646 -1.9667
O 0.8287 0.8485 -3.4304
H 3.6690 -0.4401 -0.3723
C -2.4265 0.3859 1.9189
C -0.1568 -0.6630 -0.1673
N -2.9786 1.1590 2.7683
C 1.9581 0.6351 0.4044
H 1.7080 0.9883 3.1996
H -0.2161 2.1128 -0.0610
H -2.4916 1.4732 0.1014
O -1.5418 -0.3141 -0.2004
H -0.7905 0.7757 -2.3144
C 0.5225 0.3048 0.8264
C -0.4338 1.4941 0.8065
H 0.5884 0.0764 -3.9677
H -2.2697 -1.7147 -3.6355
S -0.3529 -1.9378 -2.5774
H -2.4386 -0.6658 2.1661
H 2.5207 0.9820 1.2713
H 2.5323 -1.4358 0.5013
O 0.2292 -1.8992 -3.8933
N 0.4219 -0.3698 2.1285
H 1.9534 1.4403 -0.3302
H -0.0673 -1.6884 0.1976
H 2.4104 -0.4434 -2.3555
H -0.3871 2.1069 1.7015
H -3.3668 2.9664 3.0281
N -1.8691 -1.3401 -2.7856
C 0.7804 0.4151 3.3028
C 1.9444 -0.9811 -1.5337
C 2.6053 -0.6023 -0.2031
H 0.9807 -1.2130 2.1025
H 0.8954 -0.2646 4.1441
O -0.3426 -3.1607 -1.8359

CN[C@@]12CCC[C@@](O)(CCO)[C@@]13[C@H](Cl)CC[C@]3(O)NCS2, C14H25ClN2O3S

Frequencies (harmonic, cm-1): 49, 59, 97, 107, 111, 137, 140, 164, 186, 199, 230, 250, 253, 256, 265, 279, 304, 313, 324, 331, 343, 349, 375, 389, 400, 402, 420, 433, 470, 495, 518, 531, 552, 593, 601, 662, 675, 695, 720, 756, 787, 802, 804, 820, 842, 863, 881, 911, 946, 950, 960, 965, 980, 990, 1003, 1017, 1028, 1040, 1055, 1063, 1067, 1075, 1093, 1104, 1110, 1123, 1141, 1144, 1158, 1179, 1192, 1203, 1209, 1228, 1233, 1247, 1255, 1264, 1267, 1276, 1298, 1317, 1331, 1337, 1344, 1352, 1358, 1368, 1381, 1399, 1409, 1445, 1450, 1454, 1476, 1479, 1481, 1484, 1489, 1496, 1498, 1502, 1512, 1525, 1529, 1535, 1541, 3020, 3028, 3030, 3050, 3057, 3066, 3078, 3082, 3083, 3093, 3101, 3103, 3109, 3116, 3120, 3138, 3154, 3154, 3175, 3177, 3259, 3483, 3488, 3509, 3857
Zero-point energy: 250.2 kcal/mol
Entropy at 298.15 K (vibrations below 60 cm^-1 counted as 60): 593.9 J/(mol K)
Rotational constants (GHz): 0.383, 0.248, 0.242

46
CN[C@@]12CCC[C@@](O)(CCO)[C@@]13[C@H](Cl)CC[C@]3(O)NCS2
C -3.0123 0.1607 -0.5535
H 0.3176 1.7898 -2.5124
C -1.7273 3.3502 1.4281
C 1.7094 0.5424 -1.4701
H 1.6870 -2.2024 -2.7918
H -0.9890 -1.0956 -1.6228
H -1.4858 -2.5984 2.0117
C 0.7362 -0.5132 -0.9221
H -1.8751 3.6600 2.4605
H -3.5940 0.4319 0.3265
H 2.5511 0.6519 -0.7861
C 0.6908 -0.2105 1.7109
H 1.2717 2.5691 0.2795
C 1.0840 1.8893 -1.7450
O -1.9998 -0.3160 1.8984
Cl 2.3938 0.3460 1.8261
H 0.0237 3.4062 -0.6403
H -2.8795 -1.8066 -0.0903
H 1.8401 2.5811 -2.1191
H 0.1991 0.3685 2.4794
H -2.6978 3.2183 0.9610
O -0.1465 -0.7827 -1.9987
C 0.4837 2.4317 -0.4678
O 2.7291 -3.5959 -1.6461
C -0.5687 1.5054 0.1509
H 3.2299 -3.9172 -2.3970
H 2.0935 0.1342 -2.4037
N -1.0116 2.0723 1.4539
H 1.3882 -2.2797 1.8229
N -2.2375 -1.0581 -0.3311
H -1.8339 0.6559 1.9102
H 3.2244 -1.6390 -2.0995
C 1.5839 -1.7821 -0.6826
C -0.7464 -2.1661 1.3403
H -0.1724 2.2045 2.0089
H 2.3074 -1.6281 0.1142
C -0.0712 0.0165 0.3729
C -1.3210 -0.8741 0.7840
C 2.3379 -2.2494 -1.9177
H -3.6820 0.0136 -1.3990
H 0.3874 -1.7685 3.1697
S -1.9591 1.5421 -1.0510
C 0.5146 -1.6965 2.0922
H 0.9503 -2.6201 -0.4148
H -1.1970 4.1456 0.9007
H -0.5268 -2.8874 0.5596

CN[C@@]12CCC[C@@](O)(CCO)[C@]13[C@@H](Cl)CC[C@]3(O)NCS2, C14H25ClN2O3S

Frequencies (harmonic, cm-1): 68, 92, 109, 112, 129, 143, 156, 194, 200, 216, 218, 244, 245, 254, 282, 294, 309, 324, 341, 344, 357, 375, 386, 394, 422, 437, 449, 471, 483, 509, 522, 542, 553, 563, 600, 627, 650, 668, 669, 682, 713, 761, 772, 793, 814, 837, 854, 874, 904, 913, 938, 958, 964, 976, 982, 1000, 1016, 1023, 1034, 1059, 1077, 1091, 1098, 1104, 1110, 1113, 1137, 1152, 1162, 1163, 1179, 1188, 1203, 1219, 1224, 1243, 1251, 1266, 1276, 1295, 1306, 1313, 1326, 1329, 1345, 1348, 1363, 1370, 1385, 1387, 1406, 1419, 1432, 1443, 1455, 1475, 1481, 1492, 1494, 1502, 1505, 1508, 1511, 1516, 1517, 1525, 1534, 3013, 3024, 3033, 3047, 3052, 3060, 3068, 3077, 3084, 3089, 3096, 3100, 3102, 3125, 3130, 3135, 3144, 3146, 3157, 3162, 3532, 3568, 3597, 3760, 3817
Zero-point energy: 250.4 kcal/mol
Entropy at 298.15 K (vibrations below 60 cm^-1 counted as 60): 581.4 J/(mol K)
Rotational constants (GHz): 0.360, 0.269, 0.251

46
CN[C@@]12CCC[C@@](O)(CCO)[C@]13[C@@H](Cl)CC[C@]3(O)NCS2
H -0.7748 1.7053 -3.2572
H -1.4506 -1.3127 -1.3244
C -2.0323 -2.3282 1.5646
O 3.9539 -1.2705 -0.7771
N -2.3428 1.0755 -1.4271
H -1.0906 -0.4066 3.1791
H -3.0006 -1.8911 1.7919
H 1.3821 -0.6786 3.4040
H -1.1583 2.4752 0.3443
H 0.7593 -1.7922 2.2140
H 2.2704 1.6772 -0.2061
N -1.3199 -1.4679 0.6211
H -2.3333 2.0838 -1.3876
S -2.7031 0.7345 1.2655
H -0.6073 3.5006 -1.6605
C -1.0768 -0.0762 1.0547
C -3.2483 0.5306 -0.4624
H 0.6775 -1.6058 -1.4110
H 2.0970 0.8959 1.7458
O -1.0798 -0.7606 -2.0332
C -0.4119 0.0060 2.4316
C 2.7721 -1.5216 -1.5158
C -0.1980 1.4618 -2.3673
H -2.1897 -3.2948 1.0903
H 2.8425 -2.5518 -1.8616
H -0.4233 -1.8940 0.4242
H 3.9598 -0.3209 -0.6306
C 1.2843 0.0028 -0.0437
H 0.7342 0.9890 -2.6592
H -3.3910 -0.5314 -0.6491
C -0.1871 2.1574 -0.0140
H -1.4977 -2.4884 2.5052
C -0.2094 0.6009 -0.0692
C -0.9866 0.5170 -1.4837
C 1.4799 -1.3820 -0.7175
Cl 0.9128 3.0107 1.1384
H -4.2125 1.0271 -0.5396
H -0.2557 1.0552 2.6877
O 2.1657 0.8900 -0.7516
C 0.0629 2.6657 -1.4524
C 1.8438 -0.1020 1.3946
H 1.0769 3.0364 -1.5625
H 1.4890 -2.1469 0.0645
H 2.7730 -0.6666 1.3187
C 0.9154 -0.7299 2.4201
H 2.7289 -0.8779 -2.3958